Bonds broken and formed, computed (gas phase, 298.15 K, bond dissociation enthalpies in kJ/mol, from a machine-learned potential, ±1.8 kJ/mol)

CPCF + chloromethane (CCl) → CCF + CPCl: ΔH -83 kJ/mol
  broken: C-P in CPCF 299, C-Cl in chloromethane (CCl) 350
  formed: C-C in CCF 388, P-Cl in CPCl 344

CPCN + chlorine (ClCl) → chloromethane (CCl) + NCPCl: ΔH -149 kJ/mol
  broken: C-P in CPCN 308, Cl-Cl in chlorine (ClCl) 242
  formed: C-Cl in chloromethane (CCl) 350, P-Cl in NCPCl 349

CPCO + hydrogen bromide (Br) → CPCBr + water (O): ΔH -42 kJ/mol
  broken: C-O in CPCO 366, Br-H in hydrogen bromide (Br) 365
  formed: C-Br in CPCBr 277, O-H in water (O) 496